# Heats of reaction, computed (gas phase, 298.15 K, ±0.8 kcal/mol)

| reaction | reaction enthalpy (kcal/mol) |
| --- | --- |
| C#Cc1nc2ccc(C(N)=O)cc2[nH]1 + chlorine, ClCl -> C#Cc1nc2cc(Cl)c(C(N)=O)cc2[nH]1 + hydrogen chloride, Cl | -25.9 |
| C#Cc1nc2ccc(C(N)=O)cc2[nH]1 + nitric acid, O[N+](=O)[O-] -> C#Cc1nc2cc([N+](=O)[O-])c(C(N)=O)cc2[nH]1 + water, O | -23.9 |
| C#Cc1nc2ccc(C)cc2[nH]1 + hydrogen, [H][H] -> C=Cc1nc2ccc(C)cc2[nH]1 | -44.7 |
| C#Cc1nc2ccc(C)cc2[nH]1 + nitric acid, O[N+](=O)[O-] -> C#Cc1nc2cc([N+](=O)[O-])c(C)cc2[nH]1 + water, O | -28.2 |
| C#Cc1nc2ccc(C=O)cc2[nH]1 + hydroxylamine, NO -> C#Cc1nc2ccc(C=NO)cc2[nH]1 + water, O | -11.8 |
| C#Cc1nc2ccc(C=O)cc2[nH]1 + hydrogen cyanide, C#N -> C#Cc1nc2ccc(C(O)C#N)cc2[nH]1 | -8.6 |